Bond dissociation enthalpy by substituent (computed, gas phase, 298.15 K, from a machine-learned potential, ±0.6 kcal/mol):

| substituent | molecule | product | bond dissociation enthalpy (kcal/mol) |
| --- | --- | --- | --- |
| ethynyl | C#CCOC(=O)Cc1ccc(N)cc1 | C#C[CH2] + Nc1ccc(CC([O])=O)cc1 | 74.0 |
| formyl | Nc1ccc(CC(=O)OCC=O)cc1 | Nc1ccc(CC([O])=O)cc1 + [CH2]C=O | 79.6 |
| dihydroxyboryl | Nc1ccc(CC(=O)OCB(O)O)cc1 | Nc1ccc(CC([O])=O)cc1 + [CH2]B(O)O | 84.7 |
| methylsulfinyl | CS(=O)COC(=O)Cc1ccc(N)cc1 | [CH2]S(C)=O + Nc1ccc(CC([O])=O)cc1 | 86.7 |
| H | COC(=O)Cc1ccc(N)cc1 | [CH3] + Nc1ccc(CC([O])=O)cc1 | 86.8 |